Tautomeric equilibria, computed (isolated molecules, 298.15 K, machine-learned potential, ±1.5 kJ/mol)

tautomer A,tautomer B,ΔH (A to B) (kJ/mol),ΔG (A to B) (kJ/mol),B at equilibrium (%)
CNC=CC=O,CN=CCC=O,35,32,<1
CN=CC=CO,CN=CCC=O,19,13,<1
CN=CCC=C(O)O,CN=CCCC(=O)O,-88,-87,>99
C=C(O)CCC=NC,CN=CCCC(C)=O,-42,-47,>99
CN=CCC=C(C)O,CN=CCCC(C)=O,-35,-39,>99
C=C(O)NCC=NC,CN=CCNC(C)=O,-112,-116,>99
CN=CCN=C(C)O,CN=CCNC(C)=O,-54,-60,>99